**Proton affinity by substituent, computed (gas phase, 298.15 K, from a machine-learned potential, ±2 kJ/mol)**

substituent: molecule; product; proton affinity (kJ/mol)
nitro: CC(C)(C)C1CC(=O)N([N+](=O)[O-])C1; CC(C)(C)C1CC(=[OH+])N([N+](=O)[O-])C1; 859
formyl: CC(C)(C)C1CC(=O)N(C=O)C1; CC(C)(C)C1CC(=[OH+])N(C=O)C1; 869
fluoro: CC(C)(C)C1CC(=O)N(F)C1; CC(C)(C)C1CC(=[OH+])N(F)C1; 871
chloro: CC(C)(C)C1CC(=O)N(Cl)C1; CC(C)(C)C1CC(=[OH+])N(Cl)C1; 886
methylsulfonyl: CC(C)(C)C1CC(=O)N(S(C)(=O)=O)C1; CC(C)(C)C1CC(=[OH+])N(S(C)(=O)=O)C1; 886
ethynyl: C#CN1CC(C(C)(C)C)CC1=O; C#CN1CC(C(C)(C)C)CC1=[OH+]; 890
bromo: CC(C)(C)C1CC(=O)N(Br)C1; CC(C)(C)C1CC(=[OH+])N(Br)C1; 893
hydroxy: CC(C)(C)C1CC(=O)N(O)C1; CC(C)(C)C1CC(=[OH+])N(O)C1; 895
carbamoyl: CC(C)(C)C1CC(=O)N(C(N)=O)C1; CC(C)(C)C1CC(=[OH+])N(C(N)=O)C1; 896
mercapto: CC(C)(C)C1CC(=O)N(S)C1; CC(C)(C)C1CC(=[OH+])N(S)C1; 903
acetoxy: CC(=O)ON1CC(C(C)(C)C)CC1=O; CC(=O)ON1CC(C(C)(C)C)CC1=[OH+]; 904
hydroxymethyl: CC(C)(C)C1CC(=O)N(CO)C1; CC(C)(C)C1CC(=[OH+])N(CO)C1; 912
acetamido: CC(=O)NN1CC(C(C)(C)C)CC1=O; CC(=O)NN1CC(C(C)(C)C)CC1=[OH+]; 916
methoxy: CON1CC(C(C)(C)C)CC1=O; CON1CC(C(C)(C)C)CC1=[OH+]; 918
methylthio: CSN1CC(C(C)(C)C)CC1=O; CSN1CC(C(C)(C)C)CC1=[OH+]; 918
methyl: CN1CC(C(C)(C)C)CC1=O; CN1CC(C(C)(C)C)CC1=[OH+]; 924
phenyl: CC(C)(C)C1CC(=O)N(c2ccccc2)C1; CC(C)(C)C1CC(=[OH+])N(c2ccccc2)C1; 926
benzyl: CC(C)(C)C1CC(=O)N(Cc2ccccc2)C1; CC(C)(C)C1CC(=[OH+])N(Cc2ccccc2)C1; 934
isopropyl: CC(C)N1CC(C(C)(C)C)CC1=O; CC(C)N1CC(C(C)(C)C)CC1=[OH+]; 934
aminomethyl: CC(C)(C)C1CC(=O)N(CN)C1; CC(C)(C)C1CC(=[OH+])N(CN)C1; 950